Distorted molecules: calculated positions (nm) and forces (kJ/mol/nm, ±9); atoms in the order of the SMILES, hydrogens last

Cc1ccc(-c2cnco2)cc1:

Energy above the relaxed shape: 32.5 kJ/mol

21
positions, forces
C 0.0135 -0.3684 0.0236 286 483 -1427
C 0.0052 -0.2179 0.0125 481 -703 856
C 0.0215 -0.1387 0.1283 -318 -1489 -641
C 0.0147 -0.0030 0.1143 729 1385 3002
C 0.0008 0.0627 -0.0047 -619 70 -1056
C -0.0074 0.2086 -0.0109 293 -455 -1979
C -0.0231 0.2996 -0.1145 -170 -2437 -165
N -0.0207 0.4248 -0.0642 -51 1112 -855
C 0.0001 0.4089 0.0595 369 138 2179
O 0.0124 0.2783 0.1006 -254 1284 661
C -0.0166 -0.0175 -0.1177 176 226 -763
C -0.0121 -0.1570 -0.1107 -59 1677 1299
H -0.0196 -0.4038 0.1174 -359 -344 1007
H 0.1149 -0.4050 0.0060 46 145 143
H -0.0467 -0.4129 -0.0553 -142 -128 74
H 0.0342 -0.1895 0.2258 -66 577 -674
H 0.0270 0.0587 0.2067 -170 -511 -833
H -0.0356 0.2748 -0.2194 -55 290 276
H 0.0082 0.4843 0.1369 14 -240 -197
H -0.0305 0.0305 -0.2147 -9 -174 217
H -0.0273 -0.2115 -0.1983 -122 -906 -1123

N/C=C\[C@H]1C[C@@H]1c1ccncc1:

Energy above the relaxed shape: 846.7 kJ/mol

24
positions, forces
N -0.2478 -0.0551 0.0881 -2571 -3886 3261
C -0.1943 -0.2070 0.1400 -9301 5322 -375
C -0.0829 -0.2455 0.1116 9486 1020 -2760
C 0.0339 -0.1419 0.0648 -11366 818 13630
C 0.1189 -0.1561 -0.0220 11108 -8321 -13184
C 0.0153 -0.0643 -0.0529 2058 4885 -631
C 0.0516 0.0793 -0.0734 1396 -1085 2051
C 0.1825 0.1303 -0.0126 -4471 -16453 986
C 0.2044 0.2440 -0.0096 2152 20210 -1310
N 0.1159 0.3500 -0.0768 2513 -2235 1172
C 0.0188 0.2943 -0.1372 -1646 1948 -768
C -0.0305 0.1664 -0.1375 349 -2454 9
H -0.1687 0.0047 0.1118 -735 431 602
H -0.3512 -0.0464 0.1580 4385 398 -2317
H -0.2795 -0.2689 0.1642 98 75 314
H -0.0377 -0.3361 0.1245 410 -2540 484
H 0.0497 -0.0853 0.1557 501 326 168
H 0.0983 -0.2650 -0.0882 575 2606 1543
H 0.2297 -0.1495 -0.0394 -1191 729 1000
H -0.0561 -0.0807 -0.1175 -3463 -1867 -2843
H 0.2404 0.0647 0.0597 -598 229 -1434
H 0.2822 0.3164 0.0251 -106 -1877 451
H -0.0482 0.3565 -0.1879 -664 1662 -801
H -0.1261 0.1422 -0.1906 1081 61 753

CC#C/C(CS)=N/O:

Energy above the relaxed shape: 15.9 kJ/mol

15
positions, forces
C -0.0029 0.3068 0.1333 1029 -415 -574
C -0.0145 0.1715 0.0790 266 2789 1158
C -0.0237 0.0598 0.0424 -563 -3456 -1059
C -0.0355 -0.0747 -0.0112 1120 1600 -920
C 0.0176 -0.0971 -0.1506 -551 118 -943
S 0.1895 -0.1571 -0.1530 -42 90 48
N -0.0799 -0.1661 0.0636 -536 -1236 690
O -0.0745 -0.2923 -0.0020 161 794 -154
H -0.0114 0.3070 0.2403 -123 5 406
H -0.0755 0.3703 0.0890 -781 522 -191
H 0.0942 0.3498 0.1058 -121 -173 162
H -0.0479 -0.1706 -0.2037 566 679 373
H 0.0209 -0.0003 -0.2082 -136 -1001 655
H 0.1668 -0.2726 -0.0898 -80 8 2
H -0.1160 -0.3482 0.0626 -208 -325 346